## Reaction thermochemistry, calculated (gas phase, 298.15 K, machine-learned potential, ±0.9 kcal/mol)

{"reaction": "CP(C)C(C(=O)O)C(=O)n1cnc(Br)n1 + [H][H] (hydrogen) = CP(C)C(C(=O)O)C(O)n1cnc(Br)n1", "heat_of_reaction_kcal_per_mol": -12.8, "delta_g_kcal_per_mol": -3.5, "log10_k": 2.6}
{"reaction": "CP(C)C(CO)c1ncnn1C#N + ClCl (chlorine) = CP(C)C(CO)c1nc(Cl)nn1C#N + Cl (hydrogen chloride)", "heat_of_reaction_kcal_per_mol": -24.2, "delta_g_kcal_per_mol": -24.4, "log10_k": 17.9}
{"reaction": "CP(C)C(N)C(=O)Nc1ncnc(C#N)n1 + ClCl (chlorine) = CP(CCl)C(N)C(=O)Nc1ncnc(C#N)n1 + Cl (hydrogen chloride)", "heat_of_reaction_kcal_per_mol": -25.9, "delta_g_kcal_per_mol": -25.5, "log10_k": 18.7}
{"reaction": "CP(C)C(N)c1ccc2ccccc2c1Cl + ClCl (chlorine) = CP(C)C(N)c1ccc2c(Cl)cccc2c1Cl + Cl (hydrogen chloride)", "heat_of_reaction_kcal_per_mol": -29.0, "delta_g_kcal_per_mol": -28.4, "log10_k": 20.8}